# Tautomers, computed (gas phase, 298.15 K, ±2 kJ/mol)

| tautomer A | tautomer B | ΔH (A to B) (kJ/mol) | ΔG (A to B) (kJ/mol) | B at equilibrium (%) |
| --- | --- | --- | --- | --- |
| C=C(O)NC1CCCC(CO)C1 | CC(=O)NC1CCCC(CO)C1 | -105 | -108 | >99 |
| CC(O)=NC1CCCC(CO)C1 | CC(=O)NC1CCCC(CO)C1 | -54 | -56 | >99 |
| CC(O)=NC1CCCC(Cl)C1 | CC(=O)NC1CCCC(Cl)C1 | -52 | -54 | >99 |
| C=C(O)NC1CCCC(Cl)C1 | CC(=O)NC1CCCC(Cl)C1 | -103 | -108 | >99 |
| C=C(O)NC1CCCC(F)C1 | CC(=O)NC1CCCC(F)C1 | -102 | -106 | >99 |
| CC(O)=NC1CCCC(F)C1 | CC(=O)NC1CCCC(F)C1 | -53 | -54 | >99 |
| C=C(O)NC1CCCC(N)C1 | CC(=O)NC1CCCC(N)C1 | -102 | -109 | >99 |
| CC(O)=NC1CCCC(N)C1 | CC(=O)NC1CCCC(N)C1 | -57 | -59 | >99 |